**Conformers (computed, gas phase, atoms numbered as in the SMILES, hydrogens last, ±0.1 kcal/mol)**

OC[C@H]1N[C@@]2(COc3ccn[nH]3)CCN(/C=N/O)C[C@H]12:

| conformer | shape | ΔE (kcal/mol) |
| --- | --- | --- |
| 1 | H21-O1-C2-C3 42°; O1-C2-C3-N4 -46°; N4-C5-C6-O7 67°; C5-C6-O7-C8 -179°; C6-O7-C8-C9 2°; hydrogen bond O1-H···N4 2.25 Å | 0.00 |
| 2 | H21-O1-C2-C3 41°; O1-C2-C3-N4 -45°; N4-C5-C6-O7 68°; C5-C6-O7-C8 -179°; C6-O7-C8-C9 1°; hydrogen bond O1-H···N4 2.23 Å | 0.13 |
| 3 | H21-O1-C2-C3 42°; O1-C2-C3-N4 -46°; N4-C5-C6-O7 -46°; C5-C6-O7-C8 -179°; C6-O7-C8-C9 1°; hydrogen bond O1-H···N4 2.25 Å | 1.33 |
| 4 | H21-O1-C2-C3 180°; O1-C2-C3-N4 -172°; N4-C5-C6-O7 68°; C5-C6-O7-C8 -177°; C6-O7-C8-C9 2° | 2.42 |
| 5 | H21-O1-C2-C3 70°; O1-C2-C3-N4 -174°; N4-C5-C6-O7 66°; C5-C6-O7-C8 178°; C6-O7-C8-C9 0° | 3.01 |

NC/C=C(\c1ccco1)C1CC1:

| conformer | shape | ΔE (kcal/mol) |
| --- | --- | --- |
| 1 | H13-N1-C2-C3 56°; N1-C2-C3-C4 87°; C3-C4-C5-C6 166°; C3-C4-C10-C11 -27° | 0.00 |
| 2 | H13-N1-C2-C3 -68°; N1-C2-C3-C4 154°; C3-C4-C5-C6 -167°; C3-C4-C10-C11 99° | 0.54 |
| 3 | H13-N1-C2-C3 -67°; N1-C2-C3-C4 173°; C3-C4-C5-C6 -179°; C3-C4-C10-C11 -32° | 0.86 |
| 4 | H13-N1-C2-C3 -70°; N1-C2-C3-C4 89°; C3-C4-C5-C6 172°; C3-C4-C10-C11 104° | 1.06 |

C=CCOC/C=C/C(F)(F)F:

| conformer | shape | ΔE (kcal/mol) |
| --- | --- | --- |
| 1 | C1-C2-C3-O4 -123°; C2-C3-O4-C5 73°; C3-O4-C5-C6 -176°; O4-C5-C6-C7 3°; C6-C7-C8-F9 3° | 0.00 |
| 2 | C1-C2-C3-O4 0°; C2-C3-O4-C5 180°; C3-O4-C5-C6 -180°; O4-C5-C6-C7 0°; C6-C7-C8-F9 -120° | 0.22 |
| 3 | C1-C2-C3-O4 8°; C2-C3-O4-C5 81°; C3-O4-C5-C6 -172°; O4-C5-C6-C7 3°; C6-C7-C8-F9 2° | 0.33 |
| 4 | C1-C2-C3-O4 123°; C2-C3-O4-C5 -73°; C3-O4-C5-C6 -84°; O4-C5-C6-C7 -7°; C6-C7-C8-F9 0° | 0.51 |
| 5 | C1-C2-C3-O4 2°; C2-C3-O4-C5 -169°; C3-O4-C5-C6 84°; O4-C5-C6-C7 7°; C6-C7-C8-F9 0° | 0.63 |

CN(C)[C@]1(C(F)F)CCNC1:

| conformer | shape | ΔE (kcal/mol) |
| --- | --- | --- |
| 1 | C1-N2-C4-C5 59°; N2-C4-C5-F6 -65° | 0.00 |
| 2 | C1-N2-C4-C5 175°; N2-C4-C5-F6 -80° | 1.00 |
| 3 | C1-N2-C4-C5 175°; N2-C4-C5-F6 180° | 1.53 |
| 4 | C1-N2-C4-C5 65°; N2-C4-C5-F6 57° | 1.87 |
| 5 | C1-N2-C4-C5 49°; N2-C4-C5-F6 -76° | 2.94 |

O=[N+]([O-])[C@H]1CCC[C@H]2CCC[C@H]2[C@@H]1S(=O)(=O)[C@@H]1CCCS1:

| conformer | shape | ΔE (kcal/mol) |
| --- | --- | --- |
| 1 | O1-N2-C4-C5 -98°; C12-C13-S14-O15 -164°; C13-S14-C17-C18 162° | 0.00 |
| 2 | O1-N2-C4-C5 -88°; C12-C13-S14-O15 72°; C13-S14-C17-C18 -66° | 2.34 |
| 3 | O1-N2-C4-C5 78°; C12-C13-S14-O15 56°; C13-S14-C17-C18 -171° | 3.62 |
| 4 | O1-N2-C4-C5 53°; C12-C13-S14-O15 70°; C13-S14-C17-C18 -166° | 3.67 |
| 5 | O1-N2-C4-C5 -146°; C12-C13-S14-O15 -177°; C13-S14-C17-C18 176° | 3.73 |

O=[N+]([O-])[C@H]1CCC[C@H]2CCC[C@@H]2[C@@H]1S(=O)(=O)[C@H]1CCCS1:

| conformer | shape | ΔE (kcal/mol) |
| --- | --- | --- |
| 1 | O1-N2-C4-C5 -59°; C12-C13-S14-O15 -89°; C13-S14-C17-C18 -177° | 0.00 |
| 2 | O1-N2-C4-C5 -47°; C12-C13-S14-O15 -90°; C13-S14-C17-C18 180° | 0.24 |
| 3 | O1-N2-C4-C5 -105°; C12-C13-S14-O15 -103°; C13-S14-C17-C18 -65° | 0.70 |
| 4 | O1-N2-C4-C5 -94°; C12-C13-S14-O15 -27°; C13-S14-C17-C18 63° | 0.74 |
| 5 | O1-N2-C4-C5 86°; C12-C13-S14-O15 66°; C13-S14-C17-C18 177° | 1.75 |